**Calculated geometry (gas phase, Å, at the energy minimum)**

30
C11H15NO2Si
O 0.1159 -1.2529 -1.8675
H 0.2742 2.9403 -4.3042
H -1.1186 0.0633 3.7115
H -0.0272 0.5799 -3.5466
C 1.7247 1.8596 -0.9615
H -3.2075 -0.2601 0.8300
C -2.1683 -0.0164 0.6023
H -0.4620 -3.5482 1.5080
H 1.5705 -2.0441 -0.0181
C -1.1622 -2.8974 0.9822
H -0.6211 -1.6083 3.9580
H -2.1680 -3.2804 1.1621
C 0.8567 -0.5035 -1.2628
C 1.5567 -0.9548 0.0006
H -2.3207 -1.2335 3.6600
C 1.0481 0.9074 -1.7185
C 0.6760 2.6098 -3.3556
C 0.7653 -0.4905 1.2336
H -2.0054 1.0297 0.8639
H -0.9607 -2.9651 -0.0874
O 1.2650 0.3243 1.9899
H 2.1470 1.6247 0.0050
H 2.5682 -0.5595 0.0704
Si -1.0260 -1.1337 1.5656
H -2.0252 -0.1303 -0.4724
H 2.3423 3.9170 -0.8974
C -1.2972 -0.9641 3.3957
C 0.5076 1.2975 -2.9420
N 1.3240 3.5358 -2.6392
C 1.8278 3.1534 -1.4657
SMILES: C[Si](C)(C)C(=O)CC(=O)c1ccncc1

25
C11H10F2O2
H 1.6789 0.8894 -1.6244
O 1.2130 -0.3582 -4.4298
F 3.7240 -1.2232 -3.9206
H -1.8798 -1.3969 2.8278
C 0.9405 0.2713 -2.1378
C -1.4635 -0.6797 2.1327
O 0.4142 -1.9162 -1.3912
H -0.7706 -2.1781 0.7523
C -1.0278 1.5949 1.5059
C -0.3075 -0.2067 0.0703
H -1.1022 2.6554 1.7059
C -2.2035 1.1557 3.6898
C 1.5895 -0.4538 -3.2911
H -3.0389 0.5150 3.9659
C -1.5611 0.6858 2.4173
C -0.8463 -1.1238 0.9763
H 2.4781 -2.4092 -2.9094
F 3.3319 -1.0007 -1.7819
H -2.5674 2.1765 3.5947
C -0.4048 1.1570 0.3438
C 0.3483 -0.7247 -1.1553
H 0.1603 0.9185 -2.5362
C 2.7809 -1.3666 -2.9696
H -1.4849 1.1324 4.5099
H -0.0014 1.8857 -0.3450
SMILES: Cc1ccc(C(=O)CC(=O)C(F)F)cc1

27
C11H13NO2
C 1.7260 -0.7197 1.9167
C 1.0656 -1.1705 -0.4386
H 0.3547 -0.3086 -2.8343
C 3.2162 -0.4392 1.8758
C -1.5737 0.5702 -2.4641
H 0.2910 -2.1881 1.3245
C -0.4113 -0.0884 -2.1045
H -1.0360 -0.4744 1.2108
H 3.3193 1.5551 2.1937
H -4.1752 1.2733 -2.8656
H 1.9723 -2.5679 0.8520
H -4.5797 1.4983 -1.1607
O 1.9875 -1.2305 -1.2283
H 3.5203 -0.3515 0.8306
H -3.0917 0.6930 0.5550
O 0.9774 -0.1365 2.6675
C -2.3440 0.4696 -0.1945
C -1.1846 -0.2037 0.1751
C 1.2259 -1.7816 0.9493
H -1.7262 0.8670 -3.4937
C -3.7949 1.6165 -1.9049
H 3.2341 0.6903 3.5494
C -2.5563 0.8642 -1.5128
H 3.7101 -1.3428 2.2470
H -3.5799 2.6816 -1.9980
C -0.2073 -0.4852 -0.7791
N 3.6602 0.7096 2.6314
SMILES: Cc1ccc(C(=O)CC(=O)CN)cc1

26
C11H9F3O3
C -2.7319 0.2563 -0.0362
C -0.4145 -0.3718 -0.2850
O 1.8634 -0.9790 -0.4505
F 5.1873 2.0372 0.4777
H -2.2021 -1.1771 -3.0506
C -1.9904 -0.7974 -2.0596
C -1.4400 0.1919 0.4724
C 0.9844 -0.4618 0.2045
C -4.4236 -0.1849 -1.8503
C -0.7022 -0.8686 -1.5591
C 1.2966 0.1150 1.5827
F 5.2610 1.1957 2.4510
F 5.3142 -0.0913 0.7297
H 0.1009 -1.2994 -2.1394
O 3.4289 1.0112 1.1895
H -4.4179 0.0290 -2.9175
C -3.0258 -0.2360 -1.3059
H 0.9895 1.1593 1.6235
C 2.7656 -0.0026 1.8575
H 0.7573 -0.4442 2.3451
O 3.3040 -0.8176 2.5349
H -3.5195 0.6977 0.5595
H -4.9250 -1.1430 -1.7093
H -1.2443 0.5851 1.4602
C 4.7982 1.0177 1.2234
H -5.0141 0.5786 -1.3485
SMILES: Cc1ccc(C(=O)CC(=O)OC(F)(F)F)cc1